# Geometry and vibrations, computed (isolated molecules, Å, at the energy minimum)

## O=C(/C=C\[C@H](O)C(F)(F)F)c1ccc(Cl)cc1, C11H8ClF3O2

25
O=C(/C=C\[C@H](O)C(F)(F)F)c1ccc(Cl)cc1 C11H8ClF3O2
C -1.383 0.235 0.657
H 2.164 -2.024 0.713
C 0.009 -0.269 0.529
H -4.405 -0.817 1.809
H -2.040 -1.579 1.579
H -3.382 2.891 -0.064
F 3.360 -0.239 -2.900
C -3.078 1.922 0.302
C -3.657 -0.183 1.358
C 3.699 -1.008 -1.854
C 1.088 0.698 0.218
F 4.813 -0.495 -1.328
Cl -5.650 1.604 1.035
O 0.252 -1.458 0.693
C 2.228 0.356 -0.396
H 1.705 -1.475 -1.385
H 0.942 1.726 0.518
H 2.977 1.120 -0.558
F 3.985 -2.219 -2.318
C -4.012 1.079 0.889
O 2.970 -1.865 0.205
H -1.038 2.148 -0.275
C -2.343 -0.601 1.233
C 2.558 -1.043 -0.856
C -1.761 1.496 0.194

Harmonic vibrations (cm^-1): 18, 39, 55, 72, 98, 117, 138, 169, 239, 247, 251, 304, 328, 372, 389, 414, 422, 464, 481, 517, 546, 560, 576, 590, 637, 689, 704, 738, 756, 802, 825, 847, 869, 911, 977, 999, 1006, 1024, 1038, 1054, 1121, 1125, 1138, 1160, 1196, 1225, 1241, 1272, 1290, 1316, 1318, 1330, 1348, 1425, 1446, 1490, 1529, 1613, 1640, 1666, 1707, 3046, 3176, 3195, 3203, 3206, 3218, 3220, 3734
Zero-point energy: 108.5 kcal/mol
Entropy at 298.15 K (vibrations below 60 cm^-1 counted as 60): 524.2 J/(mol K)
Rotational constants (GHz): 1.440, 0.132, 0.128

## O=C(/C=C/[C@H](O)C(F)(F)F)c1ccccc1, C11H9F3O2

25
O=C(/C=C/[C@H](O)C(F)(F)F)c1ccccc1 C11H9F3O2
O 2.009 1.142 -0.063
C 1.416 -1.576 0.081
C 0.101 3.116 -0.544
C -2.574 2.418 -0.242
H -1.876 0.416 0.034
C -1.590 1.438 -0.164
H -0.609 5.118 -0.819
C 0.855 0.782 -0.204
H -0.461 -0.976 -0.627
C 0.511 -0.666 -0.276
O -0.134 -3.308 -0.419
H 2.389 -1.252 0.430
H -0.237 -4.256 -0.527
F 0.634 -3.209 2.322
C -2.223 3.740 -0.481
C 1.175 -3.047 0.011
C 1.416 -3.700 1.369
H 1.918 -3.496 -0.659
C -0.246 1.783 -0.314
H -2.989 4.499 -0.548
C -0.882 4.089 -0.634
H 1.148 3.365 -0.649
F 1.175 -5.019 1.288
H -3.613 2.147 -0.115
F 2.686 -3.546 1.750

Harmonic vibrations (cm^-1): 17, 33, 51, 72, 99, 114, 167, 218, 232, 253, 273, 319, 334, 389, 409, 419, 444, 494, 531, 586, 624, 626, 660, 691, 702, 733, 782, 840, 864, 878, 905, 952, 973, 998, 1008, 1015, 1018, 1041, 1055, 1106, 1168, 1175, 1178, 1199, 1213, 1224, 1258, 1312, 1320, 1330, 1344, 1365, 1400, 1431, 1483, 1530, 1628, 1648, 1691, 1732, 3013, 3184, 3187, 3194, 3201, 3210, 3214, 3226, 3840
Zero-point energy: 114.1 kcal/mol
Entropy at 298.15 K (vibrations below 60 cm^-1 counted as 60): 506.9 J/(mol K)
Rotational constants (GHz): 1.384, 0.204, 0.191

## O=C(/C=C\[C@H](O)C(F)(F)F)c1ccccc1, C11H9F3O2

25
O=C(/C=C\[C@H](O)C(F)(F)F)c1ccccc1 C11H9F3O2
C 1.565 0.213 1.735
F -0.746 2.479 -3.622
H -0.379 -1.521 4.589
C 2.041 0.278 3.039
C 0.381 -0.471 1.455
H 0.943 0.439 -3.034
F -2.655 1.575 -4.058
H 2.107 0.713 0.945
C 1.344 -0.350 4.065
H -1.242 -1.605 2.259
C 0.694 -0.197 -1.064
H 2.952 0.817 3.253
H 1.718 -0.305 5.077
O -1.898 -0.754 -2.812
H -1.959 -1.181 -1.946
C 0.232 0.241 -2.242
H -1.707 1.008 -1.745
C -0.323 -1.089 2.492
H 1.759 -0.324 -0.932
C -0.183 -0.538 0.081
C -1.380 1.309 -3.798
C -1.228 0.452 -2.556
C 0.161 -1.034 3.790
O -1.346 -0.883 -0.093
F -0.852 0.730 -4.878

Harmonic vibrations (cm^-1): 23, 39, 62, 83, 118, 149, 158, 181, 248, 280, 323, 364, 409, 419, 427, 452, 472, 517, 556, 582, 592, 624, 680, 694, 706, 727, 765, 813, 843, 864, 910, 955, 999, 1006, 1016, 1017, 1026, 1051, 1055, 1106, 1138, 1160, 1177, 1199, 1223, 1241, 1273, 1291, 1317, 1334, 1348, 1354, 1441, 1484, 1491, 1531, 1627, 1647, 1665, 1707, 3044, 3176, 3187, 3194, 3200, 3204, 3211, 3215, 3728
Zero-point energy: 114.5 kcal/mol
Entropy at 298.15 K (vibrations below 60 cm^-1 counted as 60): 496.8 J/(mol K)
Rotational constants (GHz): 1.549, 0.209, 0.198

## O=C(/C=C/[C@H](O)C(F)(F)F)c1ccco1, C9H7F3O3

22
O=C(/C=C/[C@H](O)C(F)(F)F)c1ccco1 C9H7F3O3
C 0.538 -1.891 -3.013
H -0.118 3.000 1.857
F -1.618 2.443 3.890
H -0.052 -1.602 -3.864
H 0.752 -0.174 0.670
C 0.543 -1.253 -1.808
C -0.445 1.955 1.913
C -1.788 1.992 2.637
O 1.403 -1.875 -0.948
C -0.614 1.425 0.528
H -1.314 1.944 -0.115
F -2.634 2.822 2.022
C 1.941 -2.914 -1.625
O 0.465 1.166 2.631
F -2.361 0.798 2.717
C 0.049 0.369 0.057
H 2.647 -3.514 -1.081
H 0.593 1.559 3.497
O -0.959 0.500 -2.093
C -0.190 -0.074 -1.341
H 1.711 -3.702 -3.640
C 1.451 -2.975 -2.893

Harmonic vibrations (cm^-1): 20, 48, 57, 73, 97, 136, 189, 202, 240, 248, 274, 318, 332, 400, 437, 502, 530, 584, 601, 617, 638, 686, 743, 771, 824, 853, 862, 899, 904, 910, 933, 977, 1017, 1030, 1064, 1117, 1169, 1177, 1190, 1214, 1229, 1261, 1272, 1318, 1320, 1348, 1398, 1424, 1432, 1513, 1618, 1690, 1731, 3013, 3185, 3229, 3264, 3278, 3291, 3839
Zero-point energy: 95.1 kcal/mol
Entropy at 298.15 K (vibrations below 60 cm^-1 counted as 60): 493.8 J/(mol K)
Rotational constants (GHz): 1.589, 0.240, 0.222